**Electron affinities of radicals, computed (isolated molecules, 298.15 K, ±2 kJ/mol)**

| radical | anion | electron affinity (kJ/mol) |
| --- | --- | --- |
| COC1C[CH]C(=O)C(OC(C)=O)C1 | COC1C[CH-]C(=O)C(OC(C)=O)C1 | 190.0 |
| COC1CCC(=O)[C](OC(C)=O)C1 | COC1CCC(=O)[C-](OC(C)=O)C1 | 181.9 |
| [CH2]C(=O)OC1CC(OC)CCC1=O | [CH2-]C(=O)OC1CC(OC)CCC1=O | 196.9 |